Calculated geometry (gas phase, Å, at the energy minimum)

27
C9H17P
H -0.52 3.21 1.93
H -1.00 1.25 -2.06
C -2.67 1.06 2.24
H 2.01 -2.20 -2.48
H 2.70 0.54 0.04
H -3.62 0.55 2.04
H 1.09 0.31 -2.56
P -1.99 1.74 0.68
H 3.32 -0.20 -1.44
C 2.78 -0.40 -0.51
H -2.87 1.89 2.91
H 0.54 -2.76 -1.70
H -1.50 -1.86 -0.44
H 0.26 2.63 0.46
H 2.11 -3.02 -0.93
C -0.36 2.34 1.30
C -0.60 0.51 -1.37
C 1.52 -2.32 -1.52
C 1.39 -0.98 -0.81
H 0.87 -1.13 0.14
C 0.61 -0.01 -1.64
H -1.98 0.37 2.72
C -1.79 -1.01 0.17
C -1.42 0.23 -0.18
H 3.37 -1.10 0.08
H 0.15 1.57 1.88
H -2.39 -1.21 1.04
SMILES: C=C(/C=C\C(C)C)P(C)C

35
C14H18O3
H 1.17 -0.60 0.61
H 2.96 -1.39 -1.75
H 4.31 -3.73 1.09
H -4.63 -0.71 2.50
C 1.28 2.94 -2.43
C -5.18 -0.14 1.75
C -0.70 1.11 -0.12
H -1.04 0.50 -2.15
C 0.69 2.83 -1.24
C 2.47 -1.51 -0.79
O 1.48 0.61 -1.06
C -2.57 0.76 1.39
C -1.26 1.19 1.14
C 1.69 -0.53 -0.34
C -3.31 0.22 0.35
H -2.97 0.84 2.39
H 4.86 -2.79 -0.31
C 4.15 -2.81 0.53
H -0.68 1.60 1.96
O -4.58 -0.25 0.47
C -2.75 0.12 -0.93
H 2.03 -2.83 0.83
O 4.40 -1.75 1.42
C 2.72 -2.77 -0.01
H -6.18 -0.55 1.64
C -1.47 0.57 -1.16
H 1.17 1.84 0.57
H -3.35 -0.30 -1.72
H 1.84 2.12 -2.86
C 0.70 1.60 -0.39
H 4.10 -0.94 0.99
H 0.12 3.65 -0.83
H -5.25 0.90 2.07
H 1.21 3.86 -2.99
H 2.56 -3.64 -0.64
SMILES: C=C[C@H](O/C=C/CCO)c1ccc(OC)cc1

20
C6H9BO4
H 1.02 1.18 -4.63
O 1.99 1.56 -1.11
B -1.65 -1.39 1.54
H -2.61 -0.95 3.18
C -0.40 -0.48 1.85
C 1.04 0.88 -1.43
H 0.87 0.26 3.38
O 0.65 0.71 -2.71
H -0.63 -0.46 -0.94
H 1.42 2.48 -3.47
C -0.00 -0.33 3.13
O -1.71 -2.09 0.38
C 0.39 0.19 0.81
H 1.22 0.79 1.14
O -2.68 -1.52 2.42
C 0.16 0.13 -0.51
H 2.48 1.07 -3.61
C 1.45 1.41 -3.66
H -0.51 -0.82 3.95
H -2.52 -2.61 0.32
SMILES: C=C(/C=C/C(=O)OC)B(O)O